**Calculated proton affinities (isolated molecules, 298.15 K, ±2 kJ/mol)**

COC(O)(COC(F)(F)F)[Si](C)(C)C:

{"ion_formed": "C[OH+]C(O)(COC(F)(F)F)[Si](C)(C)C", "atom": "O", "proton_affinity_kj_per_mol": 842}

COC(O)(CS(C)(=O)=O)OC:

{"ion_formed": "COC(O)(CS(C)(=O)=O)[OH+]C", "atom": "O", "proton_affinity_kj_per_mol": 845}
{"ion_formed": "COC(O)(CS(C)(=O)=[OH+])OC", "atom": "O", "proton_affinity_kj_per_mol": 839}

COC(O)(CS(C)(=O)=O)[Si](C)(C)C:

{"ion_formed": "C[OH+]C(O)(CS(C)(=O)=O)[Si](C)(C)C", "atom": "O", "proton_affinity_kj_per_mol": 891}
{"ion_formed": "COC(O)(CS(C)(=O)=[OH+])[Si](C)(C)C", "atom": "O", "proton_affinity_kj_per_mol": 876}
{"ion_formed": "COC([OH2+])(CS(C)(=O)=O)[Si](C)(C)C", "atom": "O", "proton_affinity_kj_per_mol": 864}